## Computed enthalpies of isomers (gas phase, 298.15 K, from a machine-learned potential, ±0.3 kcal/mol)

### C14H21N5O2

isomer,enthalpy above the lowest of these (kcal/mol)
CC(=O)N[C@]1(Nc2ccncn2)CCC[C@@H]2OCNC[C@H]21,3.7
CC(=O)N[C@]1(Nc2ccncn2)CCC[C@H]2OCNC[C@H]21,0.0
CC(=O)N[C@]1(Nc2ccncn2)CCC[C@@H]2OCNC[C@@H]21,1.9
CC(=O)N[C@]1(Nc2ccncn2)CCC[C@H]2OCNC[C@@H]21,3.5

### C6H9NO4

isomer,enthalpy above the lowest of these (kcal/mol)
COC(=O)/C=N/CCC(=O)O,0.0
COC(=O)/C=N\CCC(=O)O,2.2

### C12H15N5O2

isomer,enthalpy above the lowest of these (kcal/mol)
NC(=O)c1nnc(C#C[C@H]2NCC[C@@H]3CNC[C@@H]32)o1,0.0
NC(=O)c1nnc(C#C[C@H]2NCC[C@@H]3CNC[C@H]32)o1,1.3
NC(=O)c1nnc(C#C[C@H]2NCC[C@H]3CNC[C@H]32)o1,0.7
NC(=O)c1nnc(C#C[C@H]2NCC[C@H]3CNC[C@@H]32)o1,1.6